# Conformers (computed, isolated molecules, atoms numbered as in the SMILES, hydrogens last, ±0.4 kJ/mol)

## O=C(Cc1ccccn1)c1ccc2ccncc2c1

conformer: shape | energy above the lowest (kJ/mol)
1: O1-C2-C3-C4 102°; C2-C3-C4-C5 -63°; O1-C2-C10-C11 4° | 0.0
2: O1-C2-C3-C4 -98°; C2-C3-C4-C5 67°; O1-C2-C10-C11 -6° | 0.0

## NN[C@H]1CSCN[C@H]1C(=O)O[C@H]1CC[C@H]2Cc3cnsc3C[C@H]21

1: H24-N1-N2-C3 150°; N1-N2-C3-C4 54°; N7-C8-C9-O10 -15°; C8-C9-O11-C12 -176°; C9-O11-C12-C13 67°; N2 on C3 axial; C9 on C8 equatorial | 0.0
2: H24-N1-N2-C3 97°; N1-N2-C3-C4 168°; N7-C8-C9-O10 26°; C8-C9-O11-C12 -178°; C9-O11-C12-C13 76°; N2 on C3 axial; C9 on C8 equatorial | 10.1
3: H24-N1-N2-C3 89°; N1-N2-C3-C4 71°; N7-C8-C9-O10 -125°; C8-C9-O11-C12 177°; C9-O11-C12-C13 77°; N2 on C3 equatorial; C9 on C8 axial | 16.1
4: H24-N1-N2-C3 37°; N1-N2-C3-C4 176°; N7-C8-C9-O10 -19°; C8-C9-O11-C12 175°; C9-O11-C12-C13 167°; N2 on C3 equatorial; C9 on C8 axial | 24.1
5: H24-N1-N2-C3 87°; N1-N2-C3-C4 59°; N7-C8-C9-O10 130°; C8-C9-O11-C12 177°; C9-O11-C12-C13 171°; hydrogen bond N2-H···O10 2.07 Å | 27.5